## Reaction enthalpies from bond strengths (computed, isolated molecules, 298.15 K, bond dissociation enthalpies in kcal/mol, from a machine-learned potential, ±0.6 kcal/mol)

CC(CCN)CC1CC1 + bromine, BrBr → NCCBr + CC(Br)CC1CC1
Broken: C-C in CC(CCN)CC1CC1 87.1, Br-Br in bromine, BrBr 46.0
Formed: C-Br in NCCBr 72.3, C-Br in CC(Br)CC1CC1 71.8
ΔH = 133.1 - 144.1 = -11.0 kcal/mol

C#CC1CC(NC(C)=O)OC1=O + water, O → CC(=O)NO + C#CC1CCOC1=O
Broken: N-C in C#CC1CC(NC(C)=O)OC1=O 97.1, O-H in water, O 118.6
Formed: N-O in CC(=O)NO 70.3, C-H in C#CC1CCOC1=O 97.4
ΔH = 215.7 - 167.7 = 48.0 kcal/mol

CC(=O)Nc1nccc(Cc2ccccc2)n1 + hydrogen sulfide, S → CC(=O)Nc1nccc(S)n1 + toluene, Cc1ccccc1
Broken: C-C in CC(=O)Nc1nccc(Cc2ccccc2)n1 87.9, S-H in hydrogen sulfide, S 90.9
Formed: C-S in CC(=O)Nc1nccc(S)n1 85.6, C-H in toluene, Cc1ccccc1 89.5
ΔH = 178.8 - 175.1 = 3.7 kcal/mol

NC(=O)c1coc(S(N)(=O)=O)c1NCO + chloromethane, CCl → methane, C + NC(=O)c1coc(S(N)(=O)=O)c1NC(O)Cl
Broken: H-C in NC(=O)c1coc(S(N)(=O)=O)c1NCO 94.5, C-Cl in chloromethane, CCl 83.6
Formed: H-C in methane, C 104.7, C-Cl in NC(=O)c1coc(S(N)(=O)=O)c1NC(O)Cl 79.6
ΔH = 178.1 - 184.3 = -6.2 kcal/mol

CSCC(=S)Oc1ccccc1 + methane, C → dimethyl sulfide, CSC + CC(=S)Oc1ccccc1
Broken: S-C in CSCC(=S)Oc1ccccc1 61.9, C-H in methane, C 104.7
Formed: S-C in dimethyl sulfide, CSC 72.8, C-H in CC(=S)Oc1ccccc1 90.8
ΔH = 166.6 - 163.6 = 3.0 kcal/mol